# Calculated proton affinities (gas phase, 298.15 K, ±0.5 kcal/mol)

## CC#CCN=C(CC(N)=O)OC

ion formed,atom,proton affinity (kcal/mol)
CC#CC[NH+]=C(CC(N)=O)OC,N,233.1

## CC#CCN=C(CCCl)OC

ion formed,atom,proton affinity (kcal/mol)
CC#CC[NH+]=C(CCCl)OC,N,227.8
CC#CCN=C(CCCl)[OH+]C,O,192.6